One bond to hydrogen stretched or pressed, calculated positions (Å) and forces (eV/Å, ±0.009). Atoms in the order of the SMILES, hydrogens last

molecule	bond	relaxed length (Å)	length (Å)	force on H, away from its neighbour (eV/Å)	energy above the relaxed shape (eV)
CC(=O)CC[C@@H](O)C1CC1	C9–H21	1.08	0.95	6.73	0.38
C=C(C)CC(=O)C[C@@H](O)P(C)C	C11–H26	1.10	1.31	-3.96	0.53
N#CC1=CCC[C@@H]1CCl	C5–H12	1.10	1.01	3.61	0.14

## CC(=O)CC[C@@H](O)C1CC1

atom x y z Fx Fy Fz
C1 0.27 0.79 3.65 -0.01 -0.01 0.01
C2 -0.17 0.22 2.33 0.00 0.02 0.00
O3 -0.17 -0.98 2.12 0.00 0.00 0.00
C4 -0.61 1.22 1.28 -0.03 -0.03 -0.01
C5 -0.94 0.61 -0.08 0.01 0.04 -0.02
C6 0.29 0.36 -0.94 -0.01 0.01 -0.03
O7 1.28 -0.38 -0.25 0.01 -0.02 0.00
C8 -0.09 -0.30 -2.25 -0.07 0.01 -0.01
C9 0.92 -1.08 -3.02 -5.88 0.61 -2.80
C10 -0.21 -1.79 -2.33 -0.07 0.04 -0.04
H11 0.40 -0.01 4.37 0.00 0.00 0.00
H12 1.21 1.31 3.50 0.01 0.01 0.00
H13 -0.45 1.52 4.01 0.00 0.00 -0.01
H14 -1.48 1.73 1.69 0.01 -0.01 0.00
H15 0.17 1.98 1.19 0.02 0.02 0.00
H16 -1.47 -0.33 0.06 -0.01 -0.02 0.00
H17 -1.60 1.28 -0.62 0.00 -0.01 0.01
H18 0.76 1.33 -1.17 -0.01 0.00 0.01
H19 0.83 -0.98 0.35 0.00 0.00 -0.01
H20 -0.81 0.28 -2.83 0.00 -0.02 0.01
H21 1.78 -1.16 -2.62 6.07 -0.63 2.83
H22 0.91 -1.02 -4.10 -0.08 0.01 0.02
H23 -1.00 -2.20 -2.95 0.00 0.00 0.01
H24 0.03 -2.36 -1.45 0.02 -0.01 0.01

## C=C(C)CC(=O)C[C@@H](O)P(C)C

atom x y z Fx Fy Fz
C1 -1.51 2.80 1.87 0.00 0.03 -0.03
C2 -1.71 1.51 2.15 0.00 -0.04 0.02
C3 -1.36 0.90 3.48 0.01 0.01 -0.02
C4 -2.32 0.57 1.13 0.00 0.04 0.00
C5 -1.26 -0.41 0.66 0.01 0.03 -0.01
O6 -1.17 -1.52 1.16 0.00 -0.04 0.02
C7 -0.32 0.07 -0.42 0.00 -0.02 -0.03
C8 0.88 -0.84 -0.61 -0.02 -0.01 0.02
O9 0.49 -2.14 -1.00 -0.05 0.02 0.02
P10 2.08 -0.10 -1.82 -0.01 -0.24 -0.05
C11 3.31 -1.46 -1.85 -1.59 -2.99 -0.58
C12 1.19 -0.47 -3.39 -0.03 0.04 0.01
H13 -1.79 3.21 0.91 0.00 -0.01 0.01
H14 -1.07 3.46 2.60 0.00 0.00 0.01
H15 -0.89 1.63 4.13 0.00 0.00 0.00
H16 -0.68 0.05 3.35 -0.01 0.01 0.00
H17 -2.25 0.52 3.97 -0.01 -0.01 0.01
H18 -2.69 1.14 0.28 0.00 -0.01 0.00
H19 -3.13 -0.01 1.58 -0.02 -0.01 0.00
H20 -0.02 1.09 -0.19 0.00 0.01 0.01
H21 -0.90 0.12 -1.35 0.00 0.00 0.01
H22 1.43 -0.88 0.35 0.00 0.00 0.00
H23 -0.06 -2.47 -0.28 0.01 0.01 -0.01
H24 4.04 -1.27 -2.63 -0.07 -0.15 -0.05
H25 3.84 -1.49 -0.90 -0.07 -0.17 -0.01
H26 2.73 -2.62 -2.06 1.78 3.48 0.65
H27 0.86 -1.50 -3.42 0.02 0.01 0.02
H28 1.87 -0.27 -4.22 0.01 0.00 -0.01
H29 0.33 0.19 -3.50 0.01 0.00 -0.01

## N#CC1=CCC[C@@H]1CCl

atom x y z Fx Fy Fz
N1 -1.04 -3.33 -0.58 0.03 0.07 0.00
C2 -0.54 -2.28 -0.59 -0.03 -0.08 0.00
C3 0.02 -0.97 -0.56 -0.01 0.00 -0.01
C4 1.16 -0.60 -1.15 -0.01 -0.07 0.06
C5 1.41 0.87 -0.97 0.77 -1.61 2.88
C6 0.43 1.26 0.15 0.01 -0.03 0.06
C7 -0.68 0.20 0.12 0.02 0.00 0.02
C8 -1.23 -0.17 1.48 0.02 -0.01 0.01
Cl9 -2.00 1.24 2.25 -0.01 -0.01 -0.01
H10 1.79 -1.26 -1.72 0.00 0.01 0.00
H11 2.45 1.10 -0.72 0.00 -0.04 0.07
H12 1.20 1.35 -1.83 -0.76 1.75 -3.07
H13 0.94 1.19 1.11 -0.02 0.01 0.00
H14 0.04 2.27 0.05 0.00 0.01 -0.01
H15 -1.52 0.53 -0.51 -0.01 0.00 0.00
H16 -0.43 -0.50 2.14 -0.01 0.01 -0.01
H17 -1.98 -0.95 1.41 -0.01 0.00 0.01